Geometry (calculated, gas phase, Å, at the energy minimum)

33
C13H16N2O2
H 0.438 -0.273 -4.119
H -1.916 -2.703 1.475
H 1.087 0.007 -2.499
H 3.082 1.323 0.939
C -2.117 2.835 -0.038
H 0.622 1.374 -3.511
H -0.298 -1.405 -0.392
C 0.361 0.354 -3.232
H 0.324 -3.178 2.200
H -0.280 -1.842 3.174
H -2.689 2.432 -2.084
H -1.599 -0.976 1.349
C 2.475 -1.839 1.443
C 0.038 -2.126 2.167
C -2.054 2.153 -1.256
N 3.305 -0.807 1.098
C 1.235 -1.330 1.751
O -0.805 -2.184 -0.128
C -1.169 1.096 -1.385
C 1.349 0.073 1.565
C -1.048 0.295 -2.649
C -1.295 2.450 0.999
O 0.364 1.013 1.805
H 4.267 -0.902 0.841
N -0.360 0.717 -0.374
H -1.296 2.937 1.961
H 2.820 -2.858 1.445
H -1.777 0.658 -3.374
H -1.307 -0.741 -2.419
C 2.626 0.378 1.170
H -2.804 3.659 0.092
C -0.428 1.378 0.762
C -1.154 -1.967 1.224
SMILES: CCc1cccc(Oc2c[nH]cc2CCO)n1